Vibrations, calculated (gas phase, harmonic):

CN[C@@H]1C[C@H](NC(=O)N[C@@H]2C[C@@H]3C[C@@H]3CCO2)CCN1, C14H26N4O2:

Vibrational wavenumbers, cm⁻¹: 18, 27, 49, 74, 81, 92, 115, 131, 148, 177, 188, 221, 246, 254, 275, 308, 314, 331, 342, 372, 396, 431, 441, 454, 478, 495, 511, 540, 568, 588, 604, 619, 703, 735, 740, 776, 782, 787, 823, 824, 839, 876, 888, 903, 907, 947, 957, 966, 978, 999, 1016, 1038, 1052, 1056, 1064, 1072, 1101, 1117, 1121, 1131, 1142, 1147, 1156, 1165, 1171, 1178, 1181, 1191, 1206, 1236, 1255, 1265, 1269, 1285, 1294, 1305, 1318, 1324, 1345, 1350, 1369, 1388, 1392, 1394, 1395, 1405, 1409, 1417, 1419, 1434, 1440, 1452, 1469, 1470, 1479, 1485, 1486, 1490, 1496, 1501, 1506, 1507, 1521, 1531, 1574, 1756, 2918, 2980, 3008, 3015, 3023, 3026, 3030, 3043, 3047, 3064, 3069, 3075, 3077, 3084, 3095, 3096, 3103, 3143, 3144, 3152, 3159, 3246, 3488, 3539, 3555, 3642
Zero-point energy: 11.213 eV
Entropy at 298.15 K (vibrations below 60 cm^-1 counted as 60): 592.2 J/(mol K)
Rotational constants (GHz): 0.735, 0.143, 0.138

CN[C@@H]1C[C@H](NC(=O)N[C@@H]2C[C@@H]3C[C@H]3CCO2)CCN1, C14H26N4O2:

Vibrational wavenumbers, cm⁻¹: 22, 22, 41, 66, 74, 81, 108, 137, 154, 182, 191, 208, 219, 243, 301, 306, 316, 327, 340, 370, 384, 390, 426, 434, 457, 467, 499, 510, 530, 540, 574, 600, 665, 734, 758, 778, 783, 818, 826, 831, 846, 856, 886, 902, 942, 943, 964, 971, 982, 992, 1008, 1018, 1041, 1056, 1072, 1075, 1107, 1109, 1122, 1127, 1132, 1144, 1150, 1163, 1175, 1186, 1190, 1191, 1205, 1224, 1242, 1247, 1259, 1274, 1276, 1292, 1296, 1300, 1305, 1330, 1340, 1363, 1369, 1377, 1382, 1388, 1393, 1405, 1407, 1416, 1455, 1462, 1470, 1486, 1487, 1492, 1494, 1495, 1499, 1505, 1507, 1516, 1524, 1532, 1550, 1770, 2990, 3000, 3014, 3022, 3028, 3031, 3032, 3044, 3059, 3065, 3082, 3085, 3086, 3088, 3093, 3104, 3107, 3114, 3122, 3136, 3158, 3225, 3466, 3518, 3591, 3604
Zero-point energy: 11.175 eV
Entropy at 298.15 K (vibrations below 60 cm^-1 counted as 60): 600.1 J/(mol K)
Rotational constants (GHz): 1.005, 0.108, 0.106

OB(O)C[C@@]12CN[C@@H]3NCS[C@@H]3[C@@H]1CC[C@@H]2Cl, C10H18BClN2O2S:

Vibrational wavenumbers, cm⁻¹: 48, 66, 87, 89, 109, 130, 140, 167, 206, 220, 230, 251, 319, 355, 362, 375, 406, 443, 451, 488, 497, 513, 536, 578, 588, 608, 627, 680, 714, 730, 773, 784, 812, 830, 841, 869, 875, 907, 944, 966, 980, 997, 1013, 1019, 1038, 1041, 1060, 1065, 1083, 1106, 1112, 1141, 1171, 1182, 1209, 1214, 1221, 1236, 1255, 1257, 1267, 1275, 1296, 1302, 1320, 1337, 1347, 1361, 1368, 1376, 1383, 1396, 1404, 1409, 1443, 1473, 1493, 1500, 1510, 1521, 1529, 2983, 3005, 3012, 3017, 3029, 3057, 3071, 3080, 3085, 3091, 3092, 3115, 3124, 3138, 3506, 3551, 3853, 3899
Zero-point energy: 7.999 eV
Entropy at 298.15 K (vibrations below 60 cm^-1 counted as 60): 531.4 J/(mol K)
Rotational constants (GHz): 0.519, 0.351, 0.256